# Reaction thermochemistry, calculated (gas phase, 298.15 K, ±0.03 eV)

reaction: type | ΔH (eV) | Gibbs energy of reaction (eV)
C=CC=C(C=C)C=O + hydrogen peroxide, OO ⇌ C=CC=C(C=C)C(=O)O + water, O: oxidation of the C(=O)-H group with hydrogen peroxide | -3.688 | -3.619
C=CC=C(C=C)C=O + methanol, CO ⇌ C=CC=C(C=C)C(O)OC: addition of methanol to the carbonyl group | -0.320 | 0.240
NC(=O)CC(=O)CC=O + water, O ⇌ NC(=O)CC(=O)CC(O)O: hydration of the carbonyl group | -0.465 | 0.099
NC(=O)CC(=O)CC=O + methane, C ⇌ formaldehyde, C=O + CCC(=O)CC(N)=O: exchange of groups with methane | 0.318 | 0.270
CC(=O)CC(F)Cl + water, O ⇌ CC(O)(O)CC(F)Cl: hydration of the carbonyl group | -0.311 | 0.232
CC(=O)CC(F)Cl + hydrogen, [H][H] ⇌ CC(O)CC(F)Cl: hydrogenation of the C=O bond | -0.682 | -0.281
SCCCCC1CC1 + chlorine, ClCl ⇌ SCCCCC1(Cl)CC1 + hydrogen chloride, Cl: chlorination of a saturated carbon | -1.335 | -1.288
SCCCCC1CC1 + chlorine, ClCl ⇌ SCCC(Cl)CC1CC1 + hydrogen chloride, Cl: chlorination of a saturated carbon | -1.395 | -1.363
N#CC1CCN(F)CC1 + water, O ⇌ NC(=O)C1CCN(F)CC1: addition of water to the C≡N bond | -0.713 | -0.225
N#CC1CCN(F)CC1 + methane, C ⇌ hydrogen cyanide, C#N + CC1CCN(F)CC1: exchange of groups with methane | 0.350 | 0.333
C=CCC(O)CC1CC1 + hydrogen, [H][H] ⇌ C=CCC(O)CCCC: opening of the three-membered ring with hydrogen | -1.577 | -1.252
C=CCC(O)CC1CC1 + methane, C ⇌ C=CCCO + ethylcyclopropane, CCC1CC1: exchange of groups with methane | 0.293 | 0.191
C=C(C)C=CCOO + bromine, BrBr ⇌ CC(Br)(C=CCOO)CBr: addition of bromine to the C=C bond | -1.055 | -0.534
C=C(C)C=CCOO + dimethyl sulfide, CSC ⇌ C=C(C)C=CCO + dimethyl sulfoxide, CS(C)=O: oxidation of dimethyl sulfide by the hydroperoxide | -1.950 | -1.936
Cc1nccc(CO)n1 + nitric acid, O[N+](=O)[O-] ⇌ Cc1ncc([N+](=O)[O-])c(CO)n1 + water, O: nitration of the aromatic ring with nitric acid | -1.092 | -1.011
CC#CC1CS1 + methane, C ⇌ propyne, C#CC + CC1CS1: exchange of groups with methane | 0.155 | 0.154
CC#CC1CS1 + chlorine, ClCl ⇌ ClCC#CC1CS1 + hydrogen chloride, Cl: chlorination of a saturated carbon | -1.037 | -1.003
C=Cc1ccc(S)cn1 + nitric acid, O[N+](=O)[O-] ⇌ C=Cc1ccc(S)c([N+](=O)[O-])n1 + water, O: nitration of the aromatic ring with nitric acid | -1.169 | -1.090
C=Cc1ccc(S)cn1 + chlorine, ClCl ⇌ C=Cc1cc(Cl)c(S)cn1 + hydrogen chloride, Cl: chlorination of the aromatic ring | -1.267 | -1.243
COC(N)(CS)OC + chlorine, ClCl ⇌ COC(N)(OC)C(S)Cl + hydrogen chloride, Cl: chlorination of a saturated carbon | -1.139 | -1.099
COC(N)(CS)OC + methane, C ⇌ CCS + COC(N)OC: exchange of groups with methane | 0.276 | 0.171
CN(C)CC(O)C#N + methane, C ⇌ CCN(C)C + N#CCO: exchange of groups with methane | 0.374 | 0.258
CN(C)CC(O)C#N ⇌ CN(C)C=CC#N + water, O: loss of water | -0.058 | -0.575